Effects of one substituent, computed (isolated molecules, 298.15 K, from a machine-learned potential, ±0.5 kcal/mol):

Bond dissociation enthalpy

substituent	molecule	product	bond dissociation enthalpy (kcal/mol)
ethynyl	C#CCS(=O)(=O)NCC(N)=O	C#C[CH2] + NC(=O)CN[S](=O)=O	61.2
phenyl	NC(=O)CNS(=O)(=O)Cc1ccccc1	NC(=O)CN[S](=O)=O + [CH2]c1ccccc1	64.3
cyano	N#CCS(=O)(=O)NCC(N)=O	[CH2]C#N + NC(=O)CN[S](=O)=O	64.5
formyl	NC(=O)CNS(=O)(=O)CC=O	NC(=O)CN[S](=O)=O + [CH2]C=O	65.6
dimethylamino	CN(C)CS(=O)(=O)NCC(N)=O	[CH2]N(C)C + NC(=O)CN[S](=O)=O	67.9
chloro	NC(=O)CNS(=O)(=O)CCl	NC(=O)CN[S](=O)=O + [CH2]Cl	68.7
amino	NCS(=O)(=O)NCC(N)=O	[CH2]N + NC(=O)CN[S](=O)=O	69.1
bromo	NC(=O)CNS(=O)(=O)CBr	NC(=O)CN[S](=O)=O + [CH2]Br	69.9
methoxy	COCS(=O)(=O)NCC(N)=O	[CH2]OC + NC(=O)CN[S](=O)=O	69.9
acetoxy	CC(=O)OCS(=O)(=O)NCC(N)=O	[CH2]OC(C)=O + NC(=O)CN[S](=O)=O	70.2
acetamido	CC(=O)NCS(=O)(=O)NCC(N)=O	[CH2]NC(C)=O + NC(=O)CN[S](=O)=O	71.6
carbamoyl	NC(=O)CNS(=O)(=O)CC(N)=O	NC(=O)CN[S](=O)=O + [CH2]C(N)=O	72.6
cyclopropyl	NC(=O)CNS(=O)(=O)CC1CC1	NC(=O)CN[S](=O)=O + [CH2]C1CC1	72.7
hydroxy	NC(=O)CNS(=O)(=O)CO	NC(=O)CN[S](=O)=O + [CH2]O	73.2
tert-butyl	CC(C)(C)CS(=O)(=O)NCC(N)=O	[CH2]C(C)(C)C + NC(=O)CN[S](=O)=O	74.2
H	CS(=O)(=O)NCC(N)=O	[CH3] + NC(=O)CN[S](=O)=O	74.8
methyl	CCS(=O)(=O)NCC(N)=O	[CH2]C + NC(=O)CN[S](=O)=O	74.8
isopropyl	CC(C)CS(=O)(=O)NCC(N)=O	[CH2]C(C)C + NC(=O)CN[S](=O)=O	74.9
ethyl	CCCS(=O)(=O)NCC(N)=O	[CH2]CC + NC(=O)CN[S](=O)=O	75.4
aminomethyl	NCCS(=O)(=O)NCC(N)=O	[CH2]CN + NC(=O)CN[S](=O)=O	77.3

Condensation of the acid with methylamine with CN

substituent	molecule	product	reaction enthalpy (kcal/mol)
cyano	N#CCC(N)C(=O)O	CNC(=O)C(N)CC#N + O	-10.3
chloro	NC(CCl)C(=O)O	CNC(=O)C(N)CCl + O	-9.6
fluoro	NC(CF)C(=O)O	CNC(=O)C(N)CF + O	-9.3
4-chlorophenyl	NC(Cc1ccc(Cl)cc1)C(=O)O	CNC(=O)C(N)Cc1ccc(Cl)cc1 + O	-9.3
methoxy	COCC(N)C(=O)O	CNC(=O)C(N)COC + O	-8.7
tert-butyl	CC(C)(C)CC(N)C(=O)O	CNC(=O)C(N)CC(C)(C)C + O	-8.5
H	alanine (CC(N)C(=O)O)	CNC(=O)C(C)N + O	-8.5

Hydrogenation of the C=O bond with [H][H]

substituent	molecule	product	reaction enthalpy (kcal/mol)
2-furyl	O=C(O)CC(O)C(=O)Cc1ccco1	O=C(O)CC(O)C(O)Cc1ccco1	-17.8
4-methylphenyl	Cc1ccc(CC(=O)C(O)CC(=O)O)cc1	Cc1ccc(CC(O)C(O)CC(=O)O)cc1	-17.2
carboxymethyl	O=C(O)CCC(=O)C(O)CC(=O)O	O=C(O)CCC(O)C(O)CC(=O)O	-16.5
H	CC(=O)C(O)CC(=O)O	CC(O)C(O)CC(=O)O	-16.4
carboxy	O=C(O)CC(=O)C(O)CC(=O)O	O=C(O)CC(O)C(O)CC(=O)O	-15.8
isopropyl	CC(C)CC(=O)C(O)CC(=O)O	CC(C)CC(O)C(O)CC(=O)O	-14.5